# Reaction enthalpies from bond strengths, computed (gas phase, 298.15 K, bond dissociation enthalpies in kcal/mol, machine-learned potential, ±0.5 kcal/mol)

CS(=O)(=O)c1ncc(CN)cn1 + hydrogen, [H][H] -> CS(=O)(=O)c1ncccn1 + methylamine, CN: ΔH -5.2 kcal/mol
  broken: C-C in CS(=O)(=O)c1ncc(CN)cn1 98.4, H-H in hydrogen, [H][H] 104.1
  formed: C-H in CS(=O)(=O)c1ncccn1 115.0, C-H in methylamine, CN 92.7

CS(=O)(=O)c1ncc(S)cn1 + hydrogen fluoride, F -> CS(=O)(=O)c1ncc(F)cn1 + hydrogen sulfide, S: ΔH 9.5 kcal/mol
  broken: C-S in CS(=O)(=O)c1ncc(S)cn1 89.0, F-H in hydrogen fluoride, F 136.3
  formed: C-F in CS(=O)(=O)c1ncc(F)cn1 124.9, S-H in hydrogen sulfide, S 90.9